Electron affinities of radicals (computed, gas phase, 298.15 K, ±0.6 kcal/mol):

radical	anion	electron affinity (kcal/mol)
C=CCN(C)C(=O)[CH]c1ccccc1	C=CCN(C)C(=O)[CH-]c1ccccc1	43.4